Computed conformers (gas phase, atoms numbered as in the SMILES, hydrogens last, ±0.4 kJ/mol):

C(=C\c1cccc2ccccc12)/c1ccccc1

{"conformer": "1", "shape": "C1-C2-C3-C4 37°; C2-C1-C13-C14 13°", "relative_energy_kj_per_mol": 0.0}
{"conformer": "2", "shape": "C1-C2-C3-C4 -35°; C2-C1-C13-C14 -179°", "relative_energy_kj_per_mol": 0.4}
{"conformer": "3", "shape": "C1-C2-C3-C4 -140°; C2-C1-C13-C14 174°", "relative_energy_kj_per_mol": 6.3}

C[P@@](CC(=O)O)[C@@H]1CCCC[C@@H](CS[C@H]2C[C@@H](OC(F)(F)F)C2)N1

{"conformer": "1", "shape": "C1-P2-C3-C4 20°; P2-C3-C4-O5 -121°; C3-C4-O6-H30 -9°; C1-P2-C7-C8 77°; C11-C12-C13-S14 64°; hydrogen bond O6-H···N24 1.70 Å", "relative_energy_kj_per_mol": 0.0}
{"conformer": "2", "shape": "C1-P2-C3-C4 -162°; P2-C3-C4-O5 -98°; C3-C4-O6-H30 -177°; C1-P2-C7-C8 -168°; C11-C12-C13-S14 -58°", "relative_energy_kj_per_mol": 16.5}
{"conformer": "3", "shape": "C1-P2-C3-C4 -175°; P2-C3-C4-O5 -78°; C3-C4-O6-H30 -177°; C1-P2-C7-C8 84°; C11-C12-C13-S14 -56°", "relative_energy_kj_per_mol": 18.9}
{"conformer": "4", "shape": "C1-P2-C3-C4 59°; P2-C3-C4-O5 85°; C3-C4-O6-H30 177°; C1-P2-C7-C8 -170°; C11-C12-C13-S14 61°", "relative_energy_kj_per_mol": 19.9}
{"conformer": "5", "shape": "C1-P2-C3-C4 -87°; P2-C3-C4-O5 78°; C3-C4-O6-H30 177°; C1-P2-C7-C8 71°; C11-C12-C13-S14 59°", "relative_energy_kj_per_mol": 23.3}

C[P@@](CC(=O)O)[C@@H]1CCCC[C@@H](CS[C@H]2C[C@H](OC(F)(F)F)C2)N1

{"conformer": "1", "shape": "C1-P2-C3-C4 52°; P2-C3-C4-O5 -74°; C3-C4-O6-H30 -167°; C1-P2-C7-C8 85°; C11-C12-C13-S14 -176°", "relative_energy_kj_per_mol": 0.0}
{"conformer": "2", "shape": "C1-P2-C3-C4 21°; P2-C3-C4-O5 -109°; C3-C4-O6-H30 -14°; C1-P2-C7-C8 84°; C11-C12-C13-S14 -72°; hydrogen bond O6-H···N24 1.76 Å", "relative_energy_kj_per_mol": 1.1}
{"conformer": "3", "shape": "C1-P2-C3-C4 54°; P2-C3-C4-O5 120°; C3-C4-O6-H30 -177°; C1-P2-C7-C8 73°; C11-C12-C13-S14 56°", "relative_energy_kj_per_mol": 2.7}
{"conformer": "4", "shape": "C1-P2-C3-C4 -75°; P2-C3-C4-O5 81°; C3-C4-O6-H30 177°; C1-P2-C7-C8 81°; C11-C12-C13-S14 65°", "relative_energy_kj_per_mol": 5.1}
{"conformer": "5", "shape": "C1-P2-C3-C4 14°; P2-C3-C4-O5 88°; C3-C4-O6-H30 178°; C1-P2-C7-C8 -55°; C11-C12-C13-S14 -70°", "relative_energy_kj_per_mol": 5.4}